## Geometry of CC[C@@H](F)CCF, C5H10F2 (calculated, isolated molecules, Å, at the energy minimum)

17
C5H10F2
H 1.941 -0.185 -0.015
C -1.956 -1.586 -0.329
F -1.071 1.049 0.496
C 1.637 1.925 0.011
H -0.233 0.361 -1.184
H 0.898 2.659 0.327
H 2.609 2.179 0.432
C 1.221 0.526 0.391
H 0.173 -1.915 -0.219
H -0.543 -1.376 1.292
H -2.709 -0.920 0.089
C -0.575 -1.244 0.209
F 1.748 2.012 -1.374
C -0.161 0.173 -0.111
H -2.231 -2.609 -0.080
H 1.235 0.435 1.479
H -1.984 -1.485 -1.414

Rotational constants (GHz): 5.244, 1.263, 1.221